**Enthalpies of isomers, calculated (gas phase, 298.15 K)**

C11H21N (±0.5 kcal/mol)

isomer: ΔH relative to the lowest isomer listed (kcal/mol)
C1CC[C@H]2CCCC[C@@H]2CNC1: 0.0
CC(C)(C)[C@H]1CCN(C2CC2)C1: 21.0

C8H15NO2 (±0.2 kcal/mol)

CO/C=N/C(=O)CC(C)(C)C: 0.0
CO/C=N\C(=O)CC(C)(C)C: 4.9

C11H13Br (±0.5 kcal/mol)

C=CC[C@H](Br)c1ccc(C)cc1: 0.0
Brc1cccc(CCC2CC2)c1: 9.6

C16H28O3S (±0.3 kcal/mol)

O=S(=O)([C@H]1CC[C@@H]2CCCC[C@H]2C1)[C@@H]1C[C@@H](CCO)C1: 0.0
O=S(=O)([C@H]1CC[C@H]2CCCC[C@H]2C1)[C@@H]1C[C@H](CCO)C1: 1.5
O=S(=O)([C@H]1CC[C@H]2CCCC[C@@H]2C1)[C@@H]1C[C@@H](CCO)C1: 1.7
O=S(=O)([C@H]1CC[C@H]2CCCC[C@H]2C1)[C@@H]1C[C@@H](CCO)C1: 8.3

C9H14F4N2O4 (±0.3 kcal/mol)

CO[C@]1(C(N)=O)CC[C@](N)(F)C[C@@H](OC(F)(F)F)O1: 0.0
CO[C@]1(C(N)=O)CC[C@@](N)(F)C[C@H](OC(F)(F)F)O1: 2.5
CO[C@]1(C(N)=O)CC[C@@](N)(F)C[C@@H](OC(F)(F)F)O1: 2.6
CO[C@]1(C(N)=O)CC[C@](N)(F)C[C@H](OC(F)(F)F)O1: 2.7

C12H17N3O4S2 (±0.3 kcal/mol)

CC(=O)C[C@H](CS(C)(=O)=O)[C@@]1(C)O[C@H]1/N=N/c1nccs1: 0.0
CC(=O)C[C@H](CS(C)(=O)=O)[C@]1(C)O[C@H]1/N=N/c1nccs1: 0.5
CC(=O)C[C@H](CS(C)(=O)=O)[C@]1(C)O[C@H]1/N=N\c1nccs1: 7.2

C10H10O4 (±0.6 kcal/mol)

COC(=O)CC(=O)c1cccc(O)c1: 0.0
CC(=O)OC(=O)COc1ccccc1: 3.6
O=CCOC(=O)c1cccc(CO)c1: 10.8
O=CCOC(=O)[C@H](O)c1ccccc1: 11.2
O=C(CO)C(=O)COc1ccccc1: 29.6

C7H13ClO (±0.19 kcal/mol)

CCO[C@H](C)[C@H]1C[C@@H]1Cl: 0.0
CCO[C@H](C)[C@@H]1C[C@H]1Cl: 0.5
CCO[C@H](C)[C@@H]1C[C@@H]1Cl: 1.0
CCO[C@H](C)[C@H]1C[C@H]1Cl: 1.5